**Computed addition of methanol to the carbonyl group with CO by substituent (gas phase, 298.15 K, ±0.7 kcal/mol)**

substituent	molecule	product	reaction enthalpy (kcal/mol)
nitro	COc1cccc(C(=O)C[N+](=O)[O-])c1	COc1cccc(C(O)(C[N+](=O)[O-])OC)c1	-12.5
methoxycarbonyl	COC(=O)CC(=O)c1cccc(OC)c1	COC(=O)CC(O)(OC)c1cccc(OC)c1	-11.4
fluoro	COc1cccc(C(=O)CF)c1	COc1cccc(C(O)(CF)OC)c1	-11.3
mercapto	COc1cccc(C(=O)CS)c1	COc1cccc(C(O)(CS)OC)c1	-11.2
dimethylamino	COc1cccc(C(=O)CN(C)C)c1	COc1cccc(C(O)(CN(C)C)OC)c1	-11.1
carboxy	COc1cccc(C(=O)CC(=O)O)c1	COc1cccc(C(O)(CC(=O)O)OC)c1	-10.6
cyano	COc1cccc(C(=O)CC#N)c1	COc1cccc(C(O)(CC#N)OC)c1	-10.6
amino	COc1cccc(C(=O)CN)c1	COc1cccc(C(O)(CN)OC)c1	-10.6
methoxy	COCC(=O)c1cccc(OC)c1	COCC(O)(OC)c1cccc(OC)c1	-10.5
bromo	COc1cccc(C(=O)CBr)c1	COc1cccc(C(O)(CBr)OC)c1	-10.3
carbamoyl	COc1cccc(C(=O)CC(N)=O)c1	COc1cccc(C(O)(CC(N)=O)OC)c1	-10.0
acetamido	COc1cccc(C(=O)CNC(C)=O)c1	COc1cccc(C(O)(CNC(C)=O)OC)c1	-9.9
aminomethyl	COc1cccc(C(=O)CCN)c1	COc1cccc(C(O)(CCN)OC)c1	-9.5
ethynyl	C#CCC(=O)c1cccc(OC)c1	C#CCC(O)(OC)c1cccc(OC)c1	-9.5
methylsulfonyl	COc1cccc(C(=O)CS(C)(=O)=O)c1	COc1cccc(C(O)(CS(C)(=O)=O)OC)c1	-9.5
acetoxy	COc1cccc(C(=O)COC(C)=O)c1	COc1cccc(C(O)(COC(C)=O)OC)c1	-9.3
vinyl	C=CCC(=O)c1cccc(OC)c1	C=CCC(O)(OC)c1cccc(OC)c1	-8.9
chloro	COc1cccc(C(=O)CCl)c1	COc1cccc(C(O)(CCl)OC)c1	-8.4
cyclopropyl	COc1cccc(C(=O)CC2CC2)c1	COc1cccc(C(O)(CC2CC2)OC)c1	-8.2
trifluoromethyl	COc1cccc(C(=O)CC(F)(F)F)c1	COc1cccc(C(O)(CC(F)(F)F)OC)c1	-8.1
phenyl	COc1cccc(C(=O)Cc2ccccc2)c1	COc1cccc(C(O)(Cc2ccccc2)OC)c1	-7.6
methylthio	COc1cccc(C(=O)CSC)c1	COc1cccc(C(O)(CSC)OC)c1	-7.3
hydroxymethyl	COc1cccc(C(=O)CCO)c1	COc1cccc(C(O)(CCO)OC)c1	-7.1
benzyl	COc1cccc(C(=O)CCc2ccccc2)c1	COc1cccc(C(O)(CCc2ccccc2)OC)c1	-7.1
H	COc1cccc(C(C)=O)c1	COc1cccc(C(C)(O)OC)c1	-6.6
ethyl	CCCC(=O)c1cccc(OC)c1	CCCC(O)(OC)c1cccc(OC)c1	-6.6
methyl	CCC(=O)c1cccc(OC)c1	CCC(O)(OC)c1cccc(OC)c1	-6.3
isopropyl	COc1cccc(C(=O)CC(C)C)c1	COc1cccc(C(O)(CC(C)C)OC)c1	-5.6
hydroxy	COc1cccc(C(=O)CO)c1	COc1cccc(C(O)(CO)OC)c1	-4.9
tert-butyl	COc1cccc(C(=O)CC(C)(C)C)c1	COc1cccc(C(O)(CC(C)(C)C)OC)c1	-4.3